Conformers, computed (isolated molecules, atoms numbered as in the SMILES, hydrogens last, from a machine-learned potential, ±0.4 kJ/mol)

C=Cc1cccc(OCC(C)C)c1

| conformer | shape | relative energy (kJ/mol) |
| --- | --- | --- |
| 1 | C1-C2-C3-C4 180°; C6-C7-O8-C9 -179°; C7-O8-C9-C10 178°; O8-C9-C10-C11 -61° | 0.0 |
| 2 | C1-C2-C3-C4 2°; C6-C7-O8-C9 2°; C7-O8-C9-C10 179°; O8-C9-C10-C11 -62° | 0.7 |
| 3 | C1-C2-C3-C4 -169°; C6-C7-O8-C9 1°; C7-O8-C9-C10 -179°; O8-C9-C10-C11 176° | 1.2 |
| 4 | C1-C2-C3-C4 -179°; C6-C7-O8-C9 -178°; C7-O8-C9-C10 179°; O8-C9-C10-C11 -61° | 1.4 |
| 5 | C1-C2-C3-C4 -12°; C6-C7-O8-C9 177°; C7-O8-C9-C10 -176°; O8-C9-C10-C11 -176° | 1.4 |

C=Cc1cccc(OCC(F)(F)F)c1

| conformer | shape | relative energy (kJ/mol) |
| --- | --- | --- |
| 1 | C1-C2-C3-C4 -175°; C6-C7-O8-C9 -177°; C7-O8-C9-C10 178°; O8-C9-C10-F11 62° | 0.0 |
| 2 | C1-C2-C3-C4 -6°; C6-C7-O8-C9 2°; C7-O8-C9-C10 177°; O8-C9-C10-F11 -61° | 0.6 |
| 3 | C1-C2-C3-C4 -171°; C6-C7-O8-C9 0°; C7-O8-C9-C10 -178°; O8-C9-C10-F11 62° | 0.9 |
| 4 | C1-C2-C3-C4 8°; C6-C7-O8-C9 -178°; C7-O8-C9-C10 177°; O8-C9-C10-F11 -61° | 1.3 |
| 5 | C1-C2-C3-C4 -167°; C6-C7-O8-C9 -165°; C7-O8-C9-C10 -98°; O8-C9-C10-F11 -179° | 4.1 |

C=Cc1cccc(OCC(N)=O)c1

| conformer | shape | relative energy (kJ/mol) |
| --- | --- | --- |
| 1 | C1-C2-C3-C4 -171°; C6-C7-O8-C9 -173°; C7-O8-C9-C10 -76°; O8-C9-C10-N11 -25°; C9-C10-N11-H22 175° | 0.0 |
| 2 | C1-C2-C3-C4 8°; C6-C7-O8-C9 -173°; C7-O8-C9-C10 -78°; O8-C9-C10-N11 -21°; C9-C10-N11-H22 10° | 2.0 |
| 3 | C1-C2-C3-C4 171°; C6-C7-O8-C9 -7°; C7-O8-C9-C10 78°; O8-C9-C10-N11 20°; C9-C10-N11-H22 -9° | 2.0 |
| 4 | C1-C2-C3-C4 -6°; C6-C7-O8-C9 2°; C7-O8-C9-C10 178°; O8-C9-C10-N11 -2°; C9-C10-N11-H22 1° | 2.1 |
| 5 | C1-C2-C3-C4 168°; C6-C7-O8-C9 1°; C7-O8-C9-C10 178°; O8-C9-C10-N11 -2°; C9-C10-N11-H22 179° | 2.5 |

C=Cc1cccc(OCCc2ccccc2)c1

| conformer | shape | relative energy (kJ/mol) |
| --- | --- | --- |
| 1 | C1-C2-C3-C4 3°; C6-C7-O8-C9 2°; C7-O8-C9-C10 179°; O8-C9-C10-C11 -179°; C9-C10-C11-C12 86° | 0.0 |
| 2 | C1-C2-C3-C4 -3°; C6-C7-O8-C9 -178°; C7-O8-C9-C10 179°; O8-C9-C10-C11 -180°; C9-C10-C11-C12 -94° | 0.6 |
| 3 | C1-C2-C3-C4 -176°; C6-C7-O8-C9 176°; C7-O8-C9-C10 -175°; O8-C9-C10-C11 67°; C9-C10-C11-C12 -83° | 0.8 |
| 4 | C1-C2-C3-C4 2°; C6-C7-O8-C9 2°; C7-O8-C9-C10 175°; O8-C9-C10-C11 -69°; C9-C10-C11-C12 -95° | 1.5 |
| 5 | C1-C2-C3-C4 175°; C6-C7-O8-C9 2°; C7-O8-C9-C10 179°; O8-C9-C10-C11 -68°; C9-C10-C11-C12 -100° | 2.1 |

C=Cc1cccc(OCCl)c1

| conformer | shape | relative energy (kJ/mol) |
| --- | --- | --- |
| 1 | C1-C2-C3-C4 -168°; C6-C7-O8-C9 -171°; C7-O8-C9-Cl10 -79° | 0.0 |
| 2 | C1-C2-C3-C4 -7°; C6-C7-O8-C9 6°; C7-O8-C9-Cl10 -78° | 1.1 |
| 3 | C1-C2-C3-C4 -171°; C6-C7-O8-C9 6°; C7-O8-C9-Cl10 -78° | 1.3 |
| 4 | C1-C2-C3-C4 13°; C6-C7-O8-C9 -173°; C7-O8-C9-Cl10 -78° | 1.4 |
| 5 | C1-C2-C3-C4 172°; C6-C7-O8-C9 1°; C7-O8-C9-Cl10 177° | 14.3 |

C=Cc1cccc(OCOC(C)=O)c1

| conformer | shape | relative energy (kJ/mol) |
| --- | --- | --- |
| 1 | C1-C2-C3-C4 -172°; C6-C7-O8-C9 -166°; C7-O8-C9-O10 -74°; O8-C9-O10-C11 -83°; C9-O10-C11-C12 176° | 0.0 |
| 2 | C1-C2-C3-C4 -5°; C6-C7-O8-C9 12°; C7-O8-C9-O10 -75°; O8-C9-O10-C11 -82°; C9-O10-C11-C12 176° | 1.0 |
| 3 | C1-C2-C3-C4 1°; C6-C7-O8-C9 -168°; C7-O8-C9-O10 -75°; O8-C9-O10-C11 -83°; C9-O10-C11-C12 176° | 1.3 |
| 4 | C1-C2-C3-C4 11°; C6-C7-O8-C9 -167°; C7-O8-C9-O10 -76°; O8-C9-O10-C11 -83°; C9-O10-C11-C12 176° | 1.4 |
| 5 | C1-C2-C3-C4 7°; C6-C7-O8-C9 -165°; C7-O8-C9-O10 -76°; O8-C9-O10-C11 -83°; C9-O10-C11-C12 178° | 1.5 |